Distorted molecules: calculated positions (Å), displacements from the relaxed shape (Å), forces (eV/Å, ±0.009) and work on the way back, half of force times distance (eV); atoms in the order of the SMILES, hydrogens last

COC/C=C\c1cccc(-c2ccco2)c1

atom x y z dx dy dz Fx Fy Fz work
C1 -0.498 3.245 -0.680 -0.032 0.041 0.093 -0.149 -1.388 0.257 0.014
O2 -1.260 2.432 0.240 -0.003 -0.096 0.060 2.555 2.650 0.230 0.124
C3 -2.148 1.649 -0.427 0.050 -0.028 0.030 -2.396 1.159 -0.058 0.077
C4 -3.037 1.036 0.554 -0.025 0.076 -0.017 -1.252 -5.621 3.750 0.230
C5 -2.707 -0.315 1.082 0.037 -0.053 0.029 -1.396 4.546 -3.058 0.191
C6 -1.515 -1.089 0.533 0.067 0.012 -0.184 -12.027 -4.056 4.421 0.834
C7 -1.822 -2.518 0.660 -0.080 -0.031 0.056 5.672 -1.322 -3.311 0.299
C8 -0.704 -3.440 0.234 -0.041 -0.149 -0.028 0.693 14.140 2.760 1.106
C9 0.598 -2.775 0.126 0.007 -0.042 0.082 -1.899 0.460 -0.584 0.040
C10 0.741 -1.335 0.153 -0.033 0.021 -0.030 -4.175 -3.032 1.359 -0.017
C11 1.998 -0.812 0.047 -0.081 -0.069 0.062 4.266 1.875 -2.164 0.305
C12 2.435 0.490 0.141 -0.107 -0.040 0.003 3.586 -2.177 -1.224 0.150
C13 3.908 0.460 -0.272 -0.018 -0.044 -0.055 -4.277 -1.286 1.495 -0.026
C14 4.213 -0.808 -0.500 0.012 -0.029 0.057 -1.016 -1.883 -1.678 0.027
O15 3.077 -1.621 -0.538 -0.014 -0.068 -0.097 -0.620 1.442 1.979 0.141
C16 -0.471 -0.444 0.497 -0.155 0.107 -0.027 11.475 -3.577 -2.942 1.041
H17 -0.991 3.800 -1.435 0.094 -0.007 0.009 -1.835 1.006 -0.064 0.090
H18 0.045 2.633 -1.351 -0.070 0.136 0.023 1.159 -1.350 -0.326 0.136
H19 0.189 3.881 -0.195 -0.022 0.024 0.033 0.470 0.517 1.017 -0.018
H20 -2.781 2.321 -0.984 0.072 0.039 0.110 -0.296 0.162 -1.010 0.063
H21 -1.680 0.946 -1.061 -0.008 -0.015 0.037 0.497 -0.914 -0.829 0.010
H22 -4.034 1.469 0.994 -0.135 0.003 0.065 2.266 -0.407 -1.196 0.192
H23 -3.464 -0.799 1.700 -0.009 -0.098 -0.043 0.413 0.043 -0.003 0.004
H24 -2.785 -2.947 0.759 -0.069 -0.020 -0.013 -0.865 0.227 0.234 -0.026
H25 -0.940 -4.314 0.145 -0.142 0.045 -0.020 -1.670 -9.896 -0.945 0.095
H26 1.469 -3.385 -0.070 0.038 -0.026 0.149 0.067 0.159 -0.030 0.003
H27 1.940 1.350 0.442 -0.029 -0.028 -0.030 -0.961 1.149 0.563 0.011
H28 4.600 1.166 -0.110 -0.020 -0.159 0.105 2.076 2.699 0.246 0.222
H29 5.121 -1.278 -0.883 0.030 0.003 0.006 -0.437 0.148 0.379 0.005
H30 -0.131 0.471 0.618 0.051 -0.042 -0.041 0.076 4.528 0.729 0.108

Sum of the work: 5.432 eV. Energy above the relaxed shape: 5.536 eV

C[C@H]1CC[C@H]1CN

atom x y z dx dy dz Fx Fy Fz work
C1 0.285 -1.152 1.475 -0.035 0.012 0.098 4.581 -4.340 -5.779 0.389
C2 -0.170 -1.115 -0.308 -0.063 -0.023 -0.232 -2.695 5.759 8.711 0.992
C3 -1.796 -1.029 -0.138 -0.150 0.064 0.115 6.247 2.628 -7.982 0.843
C4 -1.521 0.680 -0.317 0.084 0.231 0.031 -0.854 -5.835 -7.720 0.829
C5 -0.073 0.545 -0.766 0.028 0.205 -0.085 -4.090 -7.940 2.066 0.959
C6 0.886 1.266 -0.140 0.041 -0.118 0.001 3.346 4.600 4.619 0.200
N7 2.330 0.962 -0.271 0.105 -0.058 0.189 -1.013 -0.010 -3.195 0.355
H8 1.362 -0.901 1.604 -0.018 0.037 0.121 -0.742 -0.122 -0.157 0.005
H9 0.136 -2.192 1.775 -0.001 -0.029 0.002 -0.298 0.343 0.115 0.005
H10 -0.280 -0.493 1.867 -0.036 -0.033 -0.125 -4.050 4.281 3.117 0.193
H11 0.345 -1.906 -0.558 -0.092 -0.068 0.098 2.405 -3.903 -2.541 0.102
H12 -2.314 -1.385 0.613 -0.083 0.149 0.060 -2.133 -1.793 3.823 -0.070
H13 -1.898 -1.602 -1.143 0.050 -0.060 0.055 -1.663 1.345 1.386 0.044
H14 -2.256 0.926 -1.125 -0.004 -0.005 -0.048 0.907 0.474 0.517 0.015
H15 -1.897 0.992 0.487 -0.136 0.075 -0.137 -1.671 3.366 6.726 0.221
H16 -0.055 0.185 -1.704 -0.080 -0.081 0.061 0.507 0.796 -4.153 0.179
H17 0.750 1.296 1.000 -0.004 -0.137 0.054 -0.376 -0.015 -1.590 0.041
H18 0.592 2.261 -0.509 0.045 -0.105 0.022 0.802 0.789 0.455 0.018
H19 2.380 1.019 -1.320 0.027 0.016 0.144 0.718 -0.719 0.933 -0.071
H20 2.839 1.806 -0.067 -0.031 0.094 0.033 0.076 0.293 0.649 -0.023

Sum of the work: 5.228 eV. Energy above the relaxed shape: 5.811 eV

CC(C)C[SiH2]S(C)(=O)=O

atom x y z dx dy dz Fx Fy Fz work
C1 -1.168 -1.631 2.261 0.000 0.000 0.000 0.031 -0.020 0.019 0.000
C2 -0.506 -1.087 1.002 0.000 0.000 0.000 -0.016 0.037 0.002 0.000
C3 -0.402 -2.170 -0.062 0.000 0.000 0.000 0.003 -0.025 0.002 0.000
C4 -1.288 0.137 0.499 0.000 0.000 0.000 -0.057 -0.046 -0.013 0.000
Si5 -0.631 0.986 -1.018 0.000 0.000 0.000 0.035 0.223 0.010 0.000
S6 1.507 1.361 -0.592 0.000 0.000 0.000 -4.836 8.419 0.857 0.000
C7 2.122 2.444 -1.854 0.000 0.000 0.000 -0.163 0.163 0.035 0.000
O8 1.558 2.087 0.659 0.000 0.000 0.000 -0.079 0.060 -0.096 0.000
O9 2.171 0.214 -0.702 -0.058 0.100 0.010 5.110 -8.823 -0.758 0.593
H10 -2.182 -1.972 2.043 0.000 0.000 0.000 -0.013 -0.002 -0.008 0.000
H11 -1.228 -0.870 3.039 0.000 0.000 0.000 0.000 0.005 -0.004 0.000
H12 -0.608 -2.478 2.658 0.000 0.000 0.000 -0.005 0.003 0.004 0.000
H13 0.505 -0.762 1.257 0.000 0.000 0.000 0.003 0.004 0.020 0.000
H14 0.165 -1.834 -0.930 0.000 0.000 0.000 -0.009 -0.002 -0.005 0.000
H15 0.105 -3.049 0.337 0.000 0.000 0.000 -0.008 0.007 -0.006 0.000
H16 -1.396 -2.479 -0.396 0.000 0.000 0.000 0.009 0.004 -0.006 0.000
H17 -1.339 0.896 1.284 0.000 0.000 0.000 0.012 0.000 -0.008 0.000
H18 -2.323 -0.156 0.282 0.000 0.000 0.000 0.009 -0.002 0.018 0.000
H19 -1.221 2.320 -1.236 0.000 0.000 0.000 -0.060 -0.024 -0.010 0.000
H20 -0.672 0.207 -2.268 0.000 0.000 0.000 -0.016 -0.023 -0.011 0.000
H21 1.560 3.373 -1.836 0.000 0.000 0.000 0.050 0.013 -0.049 0.000
H22 3.165 2.622 -1.596 0.000 0.000 0.000 0.009 0.013 0.001 0.000
H23 2.050 1.944 -2.818 0.000 0.000 0.000 -0.006 0.017 0.005 0.000

Sum of the work: 0.593 eV. Energy above the relaxed shape: 0.520 eV

NCOC(=O)OCc1cccs1

atom x y z dx dy dz Fx Fy Fz work
N1 2.102 1.553 3.639 0.000 0.000 0.000 0.038 0.021 0.035 0.000
C2 1.909 0.521 2.695 0.000 0.000 0.000 -0.202 0.032 -0.120 0.000
O3 0.532 0.537 2.198 0.000 0.000 0.000 -0.088 0.680 0.586 0.000
C4 0.279 -0.386 1.281 0.000 0.000 0.000 -5.863 6.061 3.192 0.000
O5 1.005 -1.129 0.889 -0.063 0.065 0.034 6.879 -7.063 -3.723 0.510
O6 -0.997 -0.275 0.908 0.000 0.000 0.000 -0.847 0.251 -0.081 0.000
C7 -1.396 -1.196 -0.129 0.000 0.000 0.000 0.046 0.123 0.159 0.000
C8 -1.084 -0.682 -1.491 0.000 0.000 0.000 -0.050 0.017 -0.039 0.000
C9 -1.965 -0.086 -2.354 0.000 0.000 0.000 0.034 -0.020 0.026 0.000
C10 -1.365 0.300 -3.581 0.000 0.000 0.000 0.031 -0.018 0.012 0.000
C11 -0.036 -0.013 -3.622 0.000 0.000 0.000 -0.001 0.012 0.004 0.000
S12 0.490 -0.769 -2.180 0.000 0.000 0.000 -0.022 0.002 -0.029 0.000
H13 1.498 1.447 4.441 0.000 0.000 0.000 0.001 0.000 -0.024 0.000
H14 1.949 2.465 3.235 0.000 0.000 0.000 -0.010 -0.026 0.001 0.000
H15 2.568 0.650 1.841 0.000 0.000 0.000 0.017 0.003 0.020 0.000
H16 2.083 -0.451 3.145 0.000 0.000 0.000 0.033 -0.038 0.032 0.000
H17 -2.473 -1.280 -0.016 0.000 0.000 0.000 0.021 -0.011 -0.016 0.000
H18 -0.929 -2.159 0.060 0.000 0.000 0.000 -0.014 -0.030 -0.017 0.000
H19 -3.006 0.066 -2.110 0.000 0.000 0.000 -0.002 -0.004 0.001 0.000
H20 -1.889 0.784 -4.390 0.000 0.000 0.000 -0.008 0.005 -0.013 0.000
H21 0.662 0.168 -4.421 0.000 0.000 0.000 0.009 0.002 -0.006 0.000

Sum of the work: 0.510 eV. Energy above the relaxed shape: 0.451 eV